Computed proton affinities (gas phase, 298.15 K, ±2 kJ/mol)

NC1CCN(O)C(=O)C1

{"ion_formed": "NC1CCN(O)C(=[OH+])C1", "atom": "O", "proton_affinity_kj_per_mol": 898}
{"ion_formed": "[NH3+]C1CCN(O)C(=O)C1", "atom": "N", "proton_affinity_kj_per_mol": 885}

NCC1CCNC(=O)C1

{"ion_formed": "[NH3+]CC1CCNC(=O)C1", "atom": "N", "proton_affinity_kj_per_mol": 938}
{"ion_formed": "NCC1CCNC(=[OH+])C1", "atom": "O", "proton_affinity_kj_per_mol": 930}

NCN1CCCCC1=O

{"ion_formed": "NCN1CCCCC1=[OH+]", "atom": "O", "proton_affinity_kj_per_mol": 950}
{"ion_formed": "[NH3+]CN1CCCCC1=O", "atom": "N", "proton_affinity_kj_per_mol": 940}

NN1CCC(F)CC1=O

{"ion_formed": "NN1CCC(F)CC1=[OH+]", "atom": "O", "proton_affinity_kj_per_mol": 916}
{"ion_formed": "[NH3+]N1CCC(F)CC1=O", "atom": "N", "proton_affinity_kj_per_mol": 879}

NN1CCC(S)CC1=O

{"ion_formed": "NN1CCC(S)CC1=[OH+]", "atom": "O", "proton_affinity_kj_per_mol": 924}
{"ion_formed": "[NH3+]N1CCC(S)CC1=O", "atom": "N", "proton_affinity_kj_per_mol": 887}
{"ion_formed": "NN1CCC([SH2+])CC1=O", "atom": "S", "proton_affinity_kj_per_mol": 783}

O=C1CC(Br)CCN1

{"ion_formed": "[OH+]=C1CC(Br)CCN1", "atom": "O", "proton_affinity_kj_per_mol": 897}